Geometry (calculated, isolated molecules, Å, at the energy minimum)

NC(=O)[C@H]1COC[C@@H]2CSC[C@H]21, C8H13NO2S

25
NC(=O)[C@H]1COC[C@@H]2CSC[C@H]21
N 0.7883 -1.9991 1.4311
C 0.5790 -2.0678 0.0940
O 1.2494 -2.7712 -0.6414
C -0.5395 -1.1960 -0.4643
C -1.7009 -0.9597 0.5020
O -1.3405 -0.1290 1.5987
C -0.9505 1.1725 1.1713
C 0.2606 1.0920 0.2622
C 0.6985 2.4140 -0.3444
S 1.7299 1.9681 -1.7883
C 1.2050 0.2164 -1.7987
C -0.0367 0.1795 -0.9237
H 1.5065 -2.5795 1.8238
H 0.2161 -1.4119 2.0138
H -0.9133 -1.7454 -1.3296
H -2.5301 -0.4970 -0.0452
H -2.0508 -1.8941 0.9360
H -1.7863 1.6467 0.6405
H -0.7483 1.7400 2.0774
H 1.0962 0.6669 0.8257
H -0.1621 2.9953 -0.6780
H 1.2885 3.0178 0.3412
H 1.9963 -0.4121 -1.3966
H 1.0027 -0.0891 -2.8223
H -0.8580 0.6425 -1.4852

Rotational constants (GHz): 1.208, 0.715, 0.528

NC(=O)[C@H]1COC[C@@H]2CSC[C@@H]21, C8H13NO2S

25
NC(=O)[C@H]1COC[C@@H]2CSC[C@@H]21
N 2.7232 -0.8739 -1.3359
C 1.3924 -0.7735 -1.5866
O 0.8579 -1.3465 -2.5188
C 0.6119 0.1088 -0.6347
C -0.0862 1.2170 -1.4207
O -0.8313 2.0548 -0.5588
C -1.8822 1.3417 0.0639
C -1.3565 0.1947 0.9157
C -0.5513 0.6825 2.1218
S 0.5990 -0.6601 2.5757
C 0.1822 -1.6785 1.1203
C -0.4371 -0.7253 0.1082
H 3.2739 -1.4799 -1.9166
H 3.1345 -0.4599 -0.5221
H 1.2860 0.5696 0.0911
H 0.6382 1.8560 -1.9218
H -0.7375 0.7650 -2.1766
H -2.5639 0.9487 -0.7002
H -2.4247 2.0647 0.6710
H -2.2057 -0.3950 1.2709
H -1.1955 0.9079 2.9683
H 0.0191 1.5736 1.8665
H -0.5278 -2.4528 1.4057
H 1.0890 -2.1565 0.7527
H -1.0075 -1.2831 -0.6388

Rotational constants (GHz): 1.077, 0.781, 0.540

NC(=O)[C@H]1CS[C@H](C(=O)N[C@@H]2CCC[C@H]2OC(F)(F)F)C1, C12H17F3N2O3S

38
NC(=O)[C@H]1CS[C@H](C(=O)N[C@@H]2CCC[C@H]2OC(F)(F)F)C1
N -2.3778 4.1931 0.0113
C -1.1199 4.4098 -0.4560
O -0.6950 5.5210 -0.7018
C -0.2785 3.1547 -0.6166
C 0.7337 3.2912 -1.7470
S 2.1040 2.1418 -1.3625
C 1.4604 1.7270 0.2896
C 0.7034 0.4007 0.4007
O 0.0781 0.1444 1.4230
N 0.7855 -0.4481 -0.6392
C 0.1053 -1.7276 -0.6473
C -1.4277 -1.6415 -0.6751
C -1.8628 -2.9564 -0.0341
C -0.8822 -3.0903 1.1314
C 0.4532 -2.6288 0.5580
O 1.2055 -3.7501 0.0161
C 2.1409 -4.2540 0.8227
F 2.6870 -5.3016 0.2286
F 1.6551 -4.6502 2.0068
F 3.1158 -3.3754 1.0930
C 0.5356 2.8829 0.6523
H -2.6663 3.2851 0.3212
H -2.9300 4.9917 0.2660
H -0.9301 2.2963 -0.8034
H 1.1182 4.3072 -1.7738
H 0.3103 3.0402 -2.7161
H 2.3021 1.6632 0.9788
H 1.2741 -0.1234 -1.4584
H 0.4518 -2.2551 -1.5346
H -1.8023 -1.4961 -1.6868
H -1.7488 -0.8043 -0.0555
H -1.7289 -3.7824 -0.7354
H -2.9031 -2.9526 0.2835
H -0.8168 -4.0893 1.5535
H -1.1594 -2.3933 1.9226
H 1.0725 -2.1119 1.2839
H -0.0859 2.6140 1.5043
H 1.1230 3.7683 0.8961

Rotational constants (GHz): 0.605, 0.124, 0.113

NC(=O)[C@H]1CS[C@H](C(=O)N[C@@H]2CCC[C@@H]2OC(F)(F)F)C1, C12H17F3N2O3S

38
NC(=O)[C@H]1CS[C@H](C(=O)N[C@@H]2CCC[C@@H]2OC(F)(F)F)C1
N 3.0832 -2.3200 -1.1943
C 3.4363 -1.8393 0.0224
O 4.5002 -2.0987 0.5524
C 2.4161 -0.9198 0.6712
C 2.2654 -1.2143 2.1574
S 1.5695 0.3008 2.9045
C 1.8744 1.3321 1.4320
C 0.6464 1.6804 0.5913
O 0.7729 2.3856 -0.3998
N -0.5412 1.1758 0.9796
C -1.7302 1.4099 0.2081
C -3.0064 0.9655 0.9193
C -4.0421 0.7791 -0.2105
C -3.2458 0.8548 -1.5334
C -1.7938 0.6754 -1.1290
O -1.5221 -0.7236 -0.8361
C -0.9415 -1.4185 -1.8064
F -0.7927 -2.6706 -1.4025
F 0.2862 -0.9494 -2.1192
F -1.6331 -1.4236 -2.9495
C 2.8701 0.5385 0.5862
H 3.7491 -2.8787 -1.6962
H 2.2189 -2.0639 -1.6324
H 1.4480 -1.0210 0.1764
H 1.5964 -2.0488 2.3524
H 3.2406 -1.4193 2.5917
H 2.3051 2.2794 1.7507
H -0.5508 0.5503 1.7701
H -1.7775 2.4735 -0.0367
H -2.8197 0.0154 1.4216
H -3.3190 1.6846 1.6727
H -4.8103 1.5482 -0.1790
H -4.5436 -0.1805 -0.1133
H -3.3456 1.8410 -1.9875
H -3.5579 0.1203 -2.2702
H -1.0599 1.0405 -1.8424
H 2.8843 0.9196 -0.4338
H 3.8701 0.6193 1.0123

Rotational constants (GHz): 0.393, 0.226, 0.169

NC(=O)[C@H]1CS[C@H]([C@H](N)C(=O)Nc2ncn[nH]2)[C@H](Cl)[C@@H]1C(=O)O, C11H15ClN6O4S

38
NC(=O)[C@H]1CS[C@H]([C@H](N)C(=O)Nc2ncn[nH]2)[C@H](Cl)[C@@H]1C(=O)O
N -2.5023 0.5539 4.1361
C -2.7963 -0.0174 2.9397
O -3.8416 -0.5970 2.7138
C -1.6702 -0.0092 1.9118
C -1.0846 -1.4210 1.8991
S 0.2831 -1.6152 0.7432
C -0.5784 -1.0522 -0.7494
C 0.2778 -1.2015 -2.0113
N 0.5189 -2.6229 -2.2450
C 1.5785 -0.4050 -2.1740
O 1.8841 -0.0048 -3.2873
N 2.4201 -0.2942 -1.1091
C 3.6274 0.3783 -1.1586
N 4.3863 0.5936 -0.1043
C 5.4349 1.2708 -0.6512
N 5.3635 1.4768 -1.9505
N 4.1810 0.8875 -2.2656
C -1.2307 0.3174 -0.5960
Cl -0.0366 1.6389 -0.3836
C -2.2463 0.3577 0.5483
C -2.9013 1.7211 0.6060
O -2.8976 2.4484 1.5625
O -3.5012 2.0300 -0.5560
H -3.2696 0.6443 4.7798
H -1.8032 1.2737 4.1617
H -0.8965 0.7074 2.1885
H -0.6791 -1.6745 2.8776
H -1.8654 -2.1427 1.6558
H -1.4029 -1.7556 -0.9057
H -0.3366 -0.8413 -2.8382
H 1.0109 -2.7464 -3.1208
H 1.0947 -3.0168 -1.5105
H 2.0834 -0.4878 -0.1752
H 6.2702 1.6194 -0.0708
H 3.7870 0.8798 -3.1911
H -1.7464 0.5547 -1.5252
H -3.0362 -0.3603 0.3053
H -3.8786 2.9124 -0.4497

Rotational constants (GHz): 0.407, 0.129, 0.127

NC(=O)[C@H]1CS[C@H]([C@H](N)C(=O)Nc2ncn[nH]2)[C@@H](Cl)[C@H]1C(=O)O, C11H15ClN6O4S

38
NC(=O)[C@H]1CS[C@H]([C@H](N)C(=O)Nc2ncn[nH]2)[C@@H](Cl)[C@H]1C(=O)O
N -4.0616 0.9728 -3.0469
C -3.1074 0.0137 -3.1748
O -2.8039 -0.4754 -4.2438
C -2.4486 -0.4326 -1.8706
C -1.8195 -1.8023 -2.0575
S -1.1412 -2.4333 -0.5135
C 0.0178 -1.0925 -0.0890
C 0.5980 -1.4989 1.2761
N -0.3845 -1.3561 2.3465
C 1.8821 -0.7306 1.5751
O 2.8561 -0.8305 0.8491
N 1.8643 -0.0033 2.7214
C 2.8963 0.8227 3.1189
N 2.8463 1.6198 4.1649
C 4.0781 2.2024 4.1271
N 4.8617 1.8137 3.1417
N 4.0767 0.9143 2.4946
C -0.7288 0.2375 -0.0961
Cl 0.3784 1.5940 0.3205
C -1.4324 0.6338 -1.4008
C -0.4995 1.0417 -2.5279
O -0.6451 2.0439 -3.1722
O 0.4816 0.1517 -2.7616
H -4.1638 1.4819 -2.1895
H -4.3783 1.4147 -3.8920
H -3.2155 -0.5024 -1.0945
H -1.0525 -1.7811 -2.8258
H -2.5761 -2.5236 -2.3606
H 0.8334 -1.0788 -0.8075
H 0.9409 -2.5318 1.1453
H -0.1326 -1.9479 3.1282
H -1.2849 -1.6887 2.0209
H 0.9716 0.1245 3.1754
H 4.4001 2.9319 4.8484
H 4.3544 0.4229 1.6614
H -1.4748 0.2266 0.6962
H -1.9795 1.5500 -1.1802
H 0.9927 0.4953 -3.5070

Rotational constants (GHz): 0.503, 0.123, 0.112